**Heats of reaction (computed, gas phase, 298.15 K, machine-learned potential, ±2 kJ/mol)**

{"reaction": "CCC(=O)OCBr + ammonia (N) = CCC(=O)OCN + hydrogen bromide (Br)", "reaction_enthalpy_kj_per_mol": -17}
{"reaction": "CCC(=O)OCC(=O)O = CCC(=O)OC + carbon dioxide (O=C=O)", "reaction_enthalpy_kj_per_mol": -32}
{"reaction": "CCC(=O)OCC(F)(F)F + methane (C) = CCOC(=O)CC + fluoroform (FC(F)F)", "reaction_enthalpy_kj_per_mol": 18}